Computed reaction enthalpies from bond strengths (gas phase, 298.15 K, bond dissociation enthalpies in kJ/mol, machine-learned potential, ±3 kJ/mol)

C=CCC(=O)NCCc1ccccc1 + hydrogen chloride, Cl -> C=CCC(=O)NC(Cl)Cc1ccccc1 + hydrogen, [H][H]: ΔH 52.2 kJ/mol
  broken: C-H in C=CCC(=O)NCCc1ccccc1 388.8, Cl-H in hydrogen chloride, Cl 431.1
  formed: C-Cl in C=CCC(=O)NC(Cl)Cc1ccccc1 332.3, H-H in hydrogen, [H][H] 435.4

C=CCC(=O)NCOC + hydrogen bromide, Br -> C=CCBr + COCNC=O: ΔH 50.1 kJ/mol
  broken: C-C in C=CCC(=O)NCOC 306.9, Br-H in hydrogen bromide, Br 364.7
  formed: C-Br in C=CCBr 234.9, C-H in COCNC=O 386.6

C=CCC(=O)NCOc1ccccc1 + methane, C -> C=CCC(=O)N(C)COc1ccccc1 + hydrogen, [H][H]: ΔH 80.3 kJ/mol
  broken: N-H in C=CCC(=O)NCOc1ccccc1 461.3, C-H in methane, C 438.0
  formed: N-C in C=CCC(=O)N(C)COc1ccccc1 383.6, H-H in hydrogen, [H][H] 435.4